Calculated positions (Å), displacements from the relaxed shape (Å), forces (eV/Å, ±0.009) and work on the way back, half of force times distance (eV), distorted molecules. Atoms in the order of the SMILES, hydrogens last

C#CC[C@@H](CC=O)C[N+](=O)[O-]

atom x y z dx dy dz Fx Fy Fz work
C1 -2.17 1.99 0.94 -0.01 0.00 -0.08 0.40 -1.86 -0.32 -0.01
C2 -1.92 0.87 0.49 -0.02 -0.06 0.00 0.26 1.81 0.33 0.06
C3 -1.45 -0.38 -0.21 0.09 -0.04 -0.08 -3.43 -0.63 4.86 0.34
C4 -0.01 -0.65 -0.08 0.02 -0.05 0.04 1.24 2.25 -5.00 0.14
C5 0.75 0.48 -0.99 0.01 0.02 -0.10 0.57 -3.21 3.23 0.19
C6 0.46 0.39 -2.43 -0.03 -0.04 -0.05 2.71 3.18 3.85 0.20
O7 -0.18 -0.37 -2.98 0.02 0.01 -0.04 -3.98 -4.85 -3.13 0.00
C8 0.42 -0.65 1.28 -0.03 0.04 -0.04 1.65 -1.03 3.36 0.11
N9 1.89 -1.01 1.41 0.00 0.05 0.05 0.22 -3.57 -2.62 0.15
O10 2.75 -0.23 1.70 0.06 -0.02 -0.02 0.22 1.72 0.96 0.02
O11 2.19 -2.17 0.99 0.01 0.02 0.00 -1.03 1.49 0.90 -0.01
H12 -2.40 2.89 1.48 0.01 -0.02 0.01 0.02 -0.39 -0.38 0.00
H13 -1.91 -0.32 -1.14 -0.01 0.04 0.02 -0.17 -0.31 -2.37 0.03
H14 -2.03 -1.23 0.37 0.02 -0.08 -0.02 0.94 1.37 -1.19 0.03
H15 0.16 -1.55 -0.65 0.03 0.02 -0.05 0.30 -0.60 0.57 0.02
H16 1.84 0.32 -0.80 0.02 -0.03 -0.04 -0.53 0.14 -0.61 0.00
H17 0.55 1.41 -0.54 0.05 -0.05 -0.01 -0.44 1.48 0.04 0.05
H18 0.95 1.16 -2.89 -0.06 -0.06 0.06 1.49 2.39 -2.09 0.18
H19 0.38 0.25 1.88 0.02 -0.01 0.04 -0.49 0.54 -0.43 0.02
H20 -0.09 -1.44 1.84 -0.01 0.03 -0.02 0.06 0.08 0.03 0.00

Sum of the work: 1.51 eV. Energy above the relaxed shape: 1.55 eV

CC#CC[C@@](O)(C#N)[C@H]1CO1

atom x y z dx dy dz Fx Fy Fz work
C1 1.99 2.07 2.33 -0.04 0.12 0.01 3.14 -5.57 -1.98 0.41
C2 1.61 1.35 1.00 0.14 -0.11 -0.07 -3.47 -0.40 -4.05 0.08
C3 1.03 0.94 -0.10 0.01 -0.11 -0.13 11.46 8.85 20.88 1.79
C4 0.44 0.57 -1.06 -0.02 0.05 0.15 -2.64 -8.48 -15.51 1.35
C5 -0.14 -0.79 -1.05 0.00 0.09 -0.02 0.64 -3.26 -2.87 0.12
O6 -0.73 -1.08 -2.33 -0.06 0.18 -0.06 -1.50 -4.22 0.91 0.36
C7 0.84 -1.83 -0.56 -0.07 0.01 0.04 5.37 -3.90 -0.29 0.21
N8 1.73 -2.65 -0.34 0.01 -0.06 -0.07 -4.77 4.13 -0.87 0.12
C9 -1.18 -0.99 -0.16 0.05 -0.12 -0.19 -7.48 1.98 9.79 1.24
C10 -2.64 -0.45 -0.14 -0.05 0.02 0.19 6.50 -5.08 -12.06 1.36
O11 -2.36 -2.07 -0.23 -0.13 -0.21 -0.06 2.23 4.46 0.29 0.62
H12 3.10 2.35 2.05 0.01 0.18 -0.16 -2.04 -0.46 1.48 0.17
H13 1.89 1.10 3.09 -0.04 -0.10 -0.01 0.67 2.97 -1.41 0.15
H14 1.44 2.89 2.63 -0.09 0.04 -0.02 -1.30 1.31 0.20 -0.08
H15 -0.20 1.05 -1.62 0.13 -0.11 -0.03 -3.09 3.33 -2.10 0.35
H16 1.40 0.37 -2.13 0.17 -0.08 -0.15 -2.14 0.39 2.26 0.37
H17 -1.39 -2.06 -2.07 -0.13 -0.06 0.03 2.61 4.31 -1.16 0.32
H18 -0.86 -0.67 0.99 0.03 0.08 -0.06 -0.20 -1.90 -2.62 0.00
H19 -3.29 -0.05 0.42 -0.05 0.04 -0.02 -3.96 2.32 4.89 -0.10
H20 -2.83 -0.14 -1.46 -0.03 0.04 -0.12 -0.02 -0.79 4.20 0.27

Sum of the work: 9.10 eV. Energy above the relaxed shape: 9.74 eV

CC(C)/C=N\CF

atom x y z dx dy dz Fx Fy Fz work
C1 -0.92 1.42 0.56 -0.03 0.17 -0.03 -11.34 -21.32 2.06 1.67
C2 -0.09 -0.01 0.55 -0.10 -0.03 -0.07 2.00 2.35 2.77 0.23
C3 0.73 -0.03 2.03 -0.16 -0.06 0.16 7.35 -0.82 -8.98 1.28
C4 0.91 -0.03 -0.62 0.02 -0.04 -0.02 -1.44 1.54 4.15 0.09
N5 0.75 -0.48 -1.75 0.03 -0.01 0.02 -1.67 -1.80 -4.88 0.06
C6 -0.52 -1.21 -2.26 -0.10 -0.04 -0.03 5.03 2.73 0.08 0.31
F7 -1.52 -1.13 -1.49 -0.01 0.12 -0.14 -4.52 -0.34 4.36 0.30
H8 -0.48 2.10 0.54 -0.19 -0.06 0.02 12.03 17.85 -1.21 1.69
H9 -1.55 1.37 1.45 -0.06 0.06 -0.04 0.35 0.18 0.52 0.02
H10 -1.66 1.20 -0.14 -0.10 -0.02 0.13 -0.90 0.72 -1.92 0.09
H11 -0.61 -0.92 0.42 0.01 -0.05 -0.21 -1.50 -0.42 0.48 0.05
H12 0.36 0.06 2.91 0.08 0.03 0.14 -3.36 -0.05 5.34 -0.24
H13 1.45 0.91 1.95 -0.07 -0.01 0.06 -1.32 -1.41 0.08 -0.06
H14 1.72 -0.93 2.00 0.18 -0.08 0.10 -3.33 2.31 0.28 0.38
H15 1.78 0.55 -0.34 -0.06 0.02 0.13 0.96 -0.04 -0.53 0.06
H16 -0.95 -0.98 -3.16 -0.17 -0.31 -0.03 0.39 2.31 -2.99 0.35
H17 -0.20 -2.14 -2.49 -0.07 0.05 -0.03 1.26 -3.80 0.39 0.14

Sum of the work: 6.43 eV. Energy above the relaxed shape: 5.85 eV

FC(F)(F)c1ccc(-c2nccc(Cl)n2)cc1

atom x y z dx dy dz Fx Fy Fz work
F1 3.05 1.34 3.59 -0.02 0.08 0.05 1.39 -1.32 0.32 0.06
C2 1.96 1.97 3.25 -0.04 0.04 0.14 -0.12 -3.90 -6.87 0.56
F3 2.33 3.06 2.70 -0.11 -0.07 0.00 1.05 3.90 -0.60 0.19
F4 1.27 2.12 4.24 0.06 -0.03 0.08 -3.67 1.29 4.92 -0.07
C5 1.16 1.24 2.00 -0.12 0.03 0.00 11.70 -2.12 2.36 0.73
C6 1.92 0.43 1.17 -0.08 0.02 0.04 4.77 -0.89 0.04 0.20
C7 1.36 -0.29 0.13 0.01 -0.06 0.05 -3.59 2.31 0.02 0.09
C8 -0.02 -0.06 -0.17 0.01 0.00 -0.08 -0.49 1.35 4.36 0.18
C9 -0.70 -0.78 -1.23 0.02 -0.04 -0.03 5.94 -0.38 -0.37 -0.07
N10 0.00 -1.49 -2.08 -0.01 0.02 -0.07 2.22 -2.37 -2.87 -0.07
C11 -0.63 -2.10 -3.12 0.01 0.03 -0.12 -2.80 3.02 4.25 0.22
C12 -2.05 -1.92 -3.23 -0.04 0.07 -0.03 -0.01 -2.15 -2.30 0.04
C13 -2.68 -1.08 -2.31 -0.02 0.09 -0.02 2.73 -1.91 -0.67 0.11
Cl14 -4.37 -0.90 -2.44 -0.01 0.03 -0.01 -0.27 0.52 0.56 -0.01
N15 -1.90 -0.63 -1.34 0.15 -0.09 -0.03 -10.84 2.62 0.16 0.93
C16 -0.88 0.80 0.86 -0.14 0.04 0.07 11.35 -5.57 -4.35 1.06
C17 -0.05 1.26 1.77 0.04 -0.13 -0.07 -10.73 6.12 5.41 0.80
H18 3.12 0.28 1.26 0.06 0.01 -0.01 -3.16 0.64 0.18 0.09
H19 1.90 -0.79 -0.59 0.01 0.07 0.02 1.32 -1.31 -1.04 0.05
H20 -0.15 -2.80 -3.69 -0.10 -0.05 -0.04 1.47 -1.32 -1.47 0.01
H21 -2.57 -2.61 -4.02 -0.04 -0.12 -0.03 0.74 1.93 1.63 0.16
H22 -1.76 0.89 0.63 0.04 0.01 -0.02 -9.20 1.34 -1.57 0.16
H23 -0.53 2.00 2.64 0.11 -0.02 0.12 0.20 -1.79 -2.11 0.10

Sum of the work: 5.53 eV. Energy above the relaxed shape: 5.62 eV

CN(C)/C=C/C[S@@](C)=O

atom x y z dx dy dz Fx Fy Fz work
C1 -0.15 2.72 1.04 0.01 -0.02 -0.10 -2.34 1.54 6.03 0.33
N2 -0.50 1.40 0.99 -0.03 0.06 0.03 1.34 -4.76 -3.28 0.21
C3 -1.87 1.02 1.11 0.00 0.01 -0.04 0.78 2.03 4.13 0.07
C4 0.10 0.71 -0.10 -0.07 -0.01 0.00 2.25 1.21 0.91 0.08
C5 -0.35 -0.31 -0.81 -0.03 -0.05 0.07 2.33 0.36 -2.19 0.12
C6 0.42 -1.07 -1.91 -0.11 -0.13 -0.01 3.98 5.02 2.62 0.56
S7 0.76 -2.66 -1.41 -0.07 0.04 0.10 0.71 -3.61 -3.23 0.26
C8 1.69 -2.55 0.02 -0.01 -0.10 -0.01 0.11 10.17 0.25 0.51
O9 -0.52 -3.38 -1.15 -0.03 -0.09 0.02 -0.09 0.55 0.68 0.02
H10 0.88 2.89 0.99 -0.03 0.00 -0.05 1.47 0.17 0.01 0.02
H11 -0.70 3.30 0.39 -0.03 -0.08 -0.01 -1.05 1.77 -1.54 0.05
H12 -0.61 2.97 2.26 -0.15 -0.08 0.13 1.65 0.28 -3.38 0.35
H13 -2.12 1.56 2.11 0.10 0.06 0.06 -0.67 -1.13 -1.81 0.12
H14 -2.46 1.25 0.29 0.03 -0.09 -0.01 -1.46 1.27 -1.69 0.07
H15 -1.93 -0.02 1.19 0.06 0.04 -0.07 -0.01 -1.67 0.66 0.06
H16 1.18 1.10 -0.26 0.00 0.03 -0.01 -1.66 -0.77 0.04 0.01
H17 -1.28 -0.69 -0.85 0.05 -0.06 -0.09 -3.55 -0.86 0.90 0.10
H18 0.02 -1.08 -2.90 -0.02 -0.10 -0.03 -0.47 -0.01 -0.46 -0.01
H19 1.59 -0.44 -1.93 0.08 0.03 0.08 -3.18 -2.09 -0.36 0.17
H20 2.69 -1.87 -0.11 0.06 0.04 0.05 -2.27 -1.88 -0.14 0.11
H21 1.90 -3.44 0.29 -0.02 0.00 -0.14 1.43 -6.29 2.19 0.17
H22 1.09 -1.92 0.75 0.03 -0.02 0.03 0.71 -1.27 -0.35 -0.02

Sum of the work: 3.37 eV. Energy above the relaxed shape: 3.62 eV